Enthalpies of homolysis, calculated (gas phase, 298.15 K, machine-learned potential, ±0.6 kcal/mol):

C=CC(NC(=O)c1ccccc1)C(C)=O:

bond	radicals formed	enthalpy of homolysis (kcal/mol)
C-C	[CH]=C (vinyl radical) + CC(=O)[CH]NC(=O)c1ccccc1	79.6
C-N	C=C[CH]C(C)=O + [NH]C(=O)c1ccccc1	75.0
C-N	C=CC([NH])C(C)=O + O=[C]c1ccccc1	96.6
C-C	C=CC(N[C]=O)C(C)=O + [c]1ccccc1 (phenyl radical)	101.6
C-C	C=C[CH]NC(=O)c1ccccc1 + C[C]=O (acetyl radical)	62.5
C-C	C=CC([C]=O)NC(=O)c1ccccc1 + [CH3] (methyl radical)	85.8
C-H	[CH]=CC(NC(=O)c1ccccc1)C(C)=O + [H] (hydrogen atom)	111.0
C-H	C=[C]C(NC(=O)c1ccccc1)C(C)=O + [H] (hydrogen atom)	108.1
C-H	C=C[C](NC(=O)c1ccccc1)C(C)=O + [H] (hydrogen atom)	78.9
N-H	C=CC([N]C(=O)c1ccccc1)C(C)=O + [H] (hydrogen atom)	105.9
C-H	C=CC(NC(=O)c1[c]cccc1)C(C)=O + [H] (hydrogen atom)	111.3
C-H	C=CC(NC(=O)c1c[c]ccc1)C(C)=O + [H] (hydrogen atom)	111.6
C-H	C=CC(NC(=O)c1cc[c]cc1)C(C)=O + [H] (hydrogen atom)	112.8
C-H	[CH2]C(=O)C(C=C)NC(=O)c1ccccc1 + [H] (hydrogen atom)	94.7

O=CC1CC(F)C(=O)O1:

bond	radicals formed	enthalpy of homolysis (kcal/mol)
C-C	[CH]=O (formyl radical) + O=C1O[CH]CC1F	79.4
C-F	O=CC1C[CH]C(=O)O1 + [F] (fluorine atom)	102.8
C-H	O=[C]C1CC(F)C(=O)O1 + [H] (hydrogen atom)	91.1
C-H	O=C[C]1CC(F)C(=O)O1 + [H] (hydrogen atom)	84.8
C-H	O=CC1[CH]C(F)C(=O)O1 + [H] (hydrogen atom)	99.9
C-H	O=CC1C[C](F)C(=O)O1 + [H] (hydrogen atom)	93.1

C#Cc1cscc1NC(C)=O:

bond	radicals formed	enthalpy of homolysis (kcal/mol)
C-C	[C]#C + CC(=O)Nc1[c]csc1	144.7
C-N	C#Cc1[c]csc1 + CC([NH])=O	115.4
C-N	C#Cc1cscc1[NH] + C[C]=O (acetyl radical)	83.8
C-C	C#Cc1cscc1N[C]=O + [CH3] (methyl radical)	89.3
C-H	[C]#Cc1cscc1NC(C)=O + [H] (hydrogen atom)	126.6
C-H	C#Cc1[c]scc1NC(C)=O + [H] (hydrogen atom)	118.9
C-H	C#Cc1cs[c]c1NC(C)=O + [H] (hydrogen atom)	118.8
N-H	C#Cc1cscc1[N]C(C)=O + [H] (hydrogen atom)	97.8
C-H	C#Cc1cscc1NC([CH2])=O + [H] (hydrogen atom)	97.8

C#CCNS(=O)(=O)c1cccc(NC(C)=O)c1:

bond	radicals formed	enthalpy of homolysis (kcal/mol)
C-C	[C]#C + [CH2]NS(=O)(=O)c1cccc(NC(C)=O)c1	118.1
C-N	C#C[CH2] + CC(=O)Nc1cccc(S([NH])(=O)=O)c1	76.2
N-S	C#CC[NH] + CC(=O)Nc1cccc([S](=O)=O)c1	74.3
C-S	C#CCN[S](=O)=O + CC(=O)Nc1c[c]ccc1	85.5
C-N	C#CCNS(=O)(=O)c1c[c]ccc1 + CC([NH])=O	110.3
C-N	C#CCNS(=O)(=O)c1cccc([NH])c1 + C[C]=O (acetyl radical)	83.8
C-C	C#CCNS(=O)(=O)c1cccc(N[C]=O)c1 + [CH3] (methyl radical)	88.5
C-H	[C]#CCNS(=O)(=O)c1cccc(NC(C)=O)c1 + [H] (hydrogen atom)	133.7
C-H	C#C[CH]NS(=O)(=O)c1cccc(NC(C)=O)c1 + [H] (hydrogen atom)	84.5
N-H	C#CC[N]S(=O)(=O)c1cccc(NC(C)=O)c1 + [H] (hydrogen atom)	102.5
C-H	C#CCNS(=O)(=O)c1[c]ccc(NC(C)=O)c1 + [H] (hydrogen atom)	114.5
C-H	C#CCNS(=O)(=O)c1c[c]cc(NC(C)=O)c1 + [H] (hydrogen atom)	113.0
C-H	C#CCNS(=O)(=O)c1cc[c]c(NC(C)=O)c1 + [H] (hydrogen atom)	113.5
N-H	C#CCNS(=O)(=O)c1cccc([N]C(C)=O)c1 + [H] (hydrogen atom)	97.3
C-H	C#CCNS(=O)(=O)c1cccc(NC([CH2])=O)c1 + [H] (hydrogen atom)	98.3
C-H	C#CCNS(=O)(=O)c1[c]c(NC(C)=O)ccc1 + [H] (hydrogen atom)	114.1

CC(C)(C)CNS(=O)(=O)CCl:

bond	radicals formed	enthalpy of homolysis (kcal/mol)
C-C	[CH3] (methyl radical) + C[C](C)CNS(=O)(=O)CCl	88.3
C-C	C[C](C)C (tert-butyl radical) + [CH2]NS(=O)(=O)CCl	83.8
C-N	[CH2]C(C)(C)C + [NH]S(=O)(=O)CCl	92.7
N-S	CC(C)(C)C[NH] + O=[S](=O)CCl	77.3
C-S	CC(C)(C)CN[S](=O)=O + [CH2]Cl	68.7
C-Cl	[CH2]S(=O)(=O)NCC(C)(C)C + [Cl] (chlorine atom)	82.3
C-H	[CH2]C(C)(C)CNS(=O)(=O)CCl + [H] (hydrogen atom)	102.0
C-H	CC(C)(C)[CH]NS(=O)(=O)CCl + [H] (hydrogen atom)	95.6
N-H	CC(C)(C)C[N]S(=O)(=O)CCl + [H] (hydrogen atom)	101.4
C-H	CC(C)(C)CNS(=O)(=O)[CH]Cl + [H] (hydrogen atom)	97.8

C=CCSC=Cc1ccc(C#N)cc1:

bond	radicals formed	enthalpy of homolysis (kcal/mol)
C-C	[CH]=C (vinyl radical) + [CH2]SC=Cc1ccc(C#N)cc1	94.5
C-S	[CH2]C=C (allyl radical) + N#Cc1ccc(C=C[S])cc1	52.0
C-S	C=CC[S] + [CH]=Cc1ccc(C#N)cc1	87.7
C-C	[CH]=CSCC=C + N#Cc1cc[c]cc1	118.0
C-C	C=CCSC=Cc1cc[c]cc1 + [C]#N	134.6
C-H	[CH]=CCSC=Cc1ccc(C#N)cc1 + [H] (hydrogen atom)	111.5
C-H	C=[C]CSC=Cc1ccc(C#N)cc1 + [H] (hydrogen atom)	108.0
C-H	C=C[CH]SC=Cc1ccc(C#N)cc1 + [H] (hydrogen atom)	83.1
C-H	C=CCS[C]=Cc1ccc(C#N)cc1 + [H] (hydrogen atom)	102.8
C-H	C=CCSC=[C]c1ccc(C#N)cc1 + [H] (hydrogen atom)	103.8
C-H	C=CCSC=Cc1[c]cc(C#N)cc1 + [H] (hydrogen atom)	110.9
C-H	C=CCSC=Cc1c[c]c(C#N)cc1 + [H] (hydrogen atom)	114.3